**Electron affinities of radicals, computed (gas phase, 298.15 K, ±2 kJ/mol)**

radical,anion,electron affinity (kJ/mol)
C=C[C](C=O)c1ccco1,C=C[C-](C=O)c1ccco1,201.3
C[Si](C)(C)[CH]C(=O)C=C(O)C(F)F,C[Si](C)(C)[CH-]C(=O)C=C(O)C(F)F,281.9
C[Si](C)(C)CC(=O)C=C([O])C(F)F,C[Si](C)(C)CC(=O)C=C([O-])C(F)F,325.8
[CH2]C(=O)C1=CCCC1,[CH2-]C(=O)C1=CCCC1,182.7
COc1ccc([CH]C(=O)CO)cc1,COc1ccc([CH-]C(=O)CO)cc1,215.9
COc1ccc(CC(=O)[CH]O)cc1,COc1ccc(CC(=O)[CH-]O)cc1,156.0
COc1ccc(CC(=O)C[O])cc1,COc1ccc(CC(=O)C[O-])cc1,244.1
O=C1C=C(c2ccc(C(F)(F)F)cc2)C=C[N]1,O=c1cc(-c2ccc(C(F)(F)F)cc2)cc[n-]1,297.1
CC1CCCC(C2CC2)[N]1,CC1CCCC(C2CC2)[N-]1,100.1